Distorted molecules: calculated positions (Å) and forces (eV/Å, ±0.009); atoms in the order of the SMILES, hydrogens last

CC(=O)C[C@H](O)[C@@H](O)F

Energy above the relaxed shape: 8.102 eV

C1: at (-2.258, -1.955, 0.169); force (17.748, -16.538, -19.453)
C2: at (-1.199, -1.046, -0.609); force (1.061, 3.029, 2.520)
O3: at (-1.198, -0.796, -1.786); force (-0.018, -0.816, -0.288)
C4: at (-0.209, -0.087, 0.395); force (2.108, -4.558, -3.020)
C5: at (0.640, 0.950, -0.351); force (-3.911, 2.396, 3.119)
O6: at (1.588, 0.365, -1.113); force (-4.102, -1.636, -7.213)
C7: at (1.460, 1.701, 0.675); force (3.178, -1.035, -1.403)
O8: at (2.803, 0.967, 0.938); force (-4.648, 4.173, 6.015)
F9: at (1.861, 2.854, 0.029); force (-0.456, 0.154, 1.054)
H10: at (-2.561, -1.489, 0.717); force (-12.288, 15.611, 18.565)
H11: at (-2.490, -2.455, -0.755); force (-2.142, -0.562, 0.651)
H12: at (-1.389, -2.649, 0.716); force (-2.519, 1.293, -1.093)
H13: at (-0.905, 0.157, 1.118); force (-0.860, 1.178, 1.825)
H14: at (0.646, -0.787, 0.754); force (-1.826, 0.675, 0.136)
H15: at (-0.321, 1.836, -0.647); force (3.233, -2.148, -0.460)
H16: at (0.855, 0.071, -2.066); force (3.549, 0.787, 3.903)
H17: at (0.841, 1.818, 1.541); force (0.587, 0.752, 0.990)
H18: at (2.912, 0.618, 0.148); force (1.306, -2.754, -5.850)

CC(=O)C/C=C\C=C\CC(C)=O

Energy above the relaxed shape: 3.388 eV

C1: at (2.408, 2.988, 1.486); force (4.030, -3.217, 4.585)
C2: at (2.374, 1.508, 0.952); force (-1.385, 6.556, -0.627)
O3: at (2.267, 0.542, 1.574); force (0.290, -4.004, 3.114)
C4: at (2.148, 1.563, -0.453); force (-2.972, -3.795, -4.588)
C5: at (0.744, 2.043, -0.932); force (-2.136, -2.999, 4.045)
C6: at (-0.490, 1.470, -0.515); force (4.754, -0.432, -2.282)
C7: at (-0.569, 0.118, -0.099); force (-7.160, 1.181, -0.715)
C8: at (-1.795, -0.520, 0.018); force (1.963, 0.193, 1.249)
C9: at (-1.950, -1.867, 0.786); force (2.340, 0.025, -3.207)
C10: at (-2.490, -2.818, -0.264); force (6.752, -0.576, -1.566)
C11: at (-1.415, -3.469, -1.200); force (1.135, 0.689, 0.206)
O12: at (-3.541, -3.172, -0.538); force (-7.314, -0.719, 0.225)
H13: at (1.752, 3.676, 1.148); force (-2.568, 1.604, -1.143)
H14: at (2.520, 2.966, 2.658); force (-0.898, 0.076, -2.111)
H15: at (3.391, 3.375, 1.256); force (0.441, 0.115, -0.542)
H16: at (2.161, 0.470, -0.854); force (0.311, 1.573, 0.626)
H17: at (2.761, 2.097, -1.089); force (2.007, 1.236, -0.614)
H18: at (0.576, 2.981, -1.273); force (0.380, 2.867, -1.416)
H19: at (-1.320, 1.808, -1.029); force (-1.843, 1.242, -0.443)
H20: at (0.176, -0.346, 0.281); force (5.261, -2.892, 2.320)
H21: at (-2.676, 0.015, -0.299); force (-0.313, -0.200, -0.012)
H22: at (-2.635, -1.823, 1.539); force (-1.661, 0.434, 2.264)
H23: at (-0.941, -2.295, 1.111); force (-1.360, 0.898, -0.254)
H24: at (-1.886, -4.040, -2.097); force (0.840, 1.100, 1.891)
H25: at (-0.717, -2.634, -1.536); force (-0.602, -1.276, 0.154)
H26: at (-0.841, -4.127, -0.484); force (-0.288, 0.320, -1.158)